**Bonds broken and formed, calculated (gas phase, 298.15 K, bond dissociation enthalpies in kJ/mol, ±1.9 kJ/mol)**

CC(O)CF + CCl (chloromethane) → CC(C)(O)CF + Cl (hydrogen chloride)
Broken: C-H in CC(O)CF 395.5, C-Cl in CCl (chloromethane) 349.7
Formed: C-C in CC(C)(O)CF 362.5, H-Cl in Cl (hydrogen chloride) 431.1
ΔH = 745.2 - 793.6 = -48.4 kJ/mol

C=NOC(=O)CBr + OO (hydrogen peroxide) → C=NOC(=O)O + OCBr
Broken: C-C in C=NOC(=O)CBr 362.3, O-O in OO (hydrogen peroxide) 209.5
Formed: C-O in C=NOC(=O)O 462.4, C-O in OCBr 397.4
ΔH = 571.8 - 859.8 = -288.0 kJ/mol

N#CCCC(N)=S + Br (hydrogen bromide) → N#CCCBr + NC=S
Broken: C-C in N#CCCC(N)=S 359.4, Br-H in Br (hydrogen bromide) 364.7
Formed: C-Br in N#CCCBr 293.6, C-H in NC=S 386.5
ΔH = 724.1 - 680.1 = 44.0 kJ/mol